# Computed reaction energies (isolated molecules, 298.15 K, ±0.5 kcal/mol)

| reaction | type | heat of reaction (kcal/mol) | ΔG (kcal/mol) |
| --- | --- | --- | --- |
| COCB(C)C + ClCl -> CB(C)COCCl + Cl | chlorination of a saturated carbon | -33.1 | -32.3 |
| COCB(C)C + ClCl -> COCB(C)CCl + Cl | chlorination of a saturated carbon | -26.9 | -25.9 |